**(Na2S)2 clusters (from a machine-learned potential, ±0.05 eV), computed**

| isomer | shape | neighbours per atom | relative energy (eV) |
| --- | --- | --- | --- |
| A | long | 2.3 | 0.0 |
| B | long | 2.0 | 0.2 |
| C | round | 2.7 | 0.6 |
| D | long | 3.0 | 1.7 |

Isomer A (Å):
6
Na4S2
S      -1.167     -1.442     -3.300
Na     -3.501     -2.125     -2.456
Na     -0.779     -2.777     -1.134
S      -2.920     -1.730      0.164
Na     -4.026     -1.938      2.324
Na     -1.721      0.163     -1.365

Neighbours:
Na: 3 with 2 S, 1 with 1 S
S: 1 with 3 Na, 1 with 4 Na

Isomer B (Å):
Na -2.648 -2.344 2.585
S -1.344 -0.841 1.212
Na -1.963 1.526 0.334
Na 1.195 4.647 -0.412
S -0.149 3.251 1.035
Na 0.462 0.886 1.926

Neighbours:
Na: 2 with 1 S, 2 with 2 S
S: 2 with 3 Na

Isomer C (Å):
Na 0.633 -1.504 -1.404
S -1.991 -1.533 -0.759
S 0.882 0.330 0.567
Na -1.744 0.302 1.213
Na -0.217 -2.055 1.214
Na -0.893 0.853 -1.407

Neighbours:
Na: 4 with 2 S
S: 2 with 4 Na